Computed electron affinities of radicals (gas phase, 298.15 K, ±0.02 eV)

radical                                       anion                                          electron affinity (eV)
C[N]c1c(C(=O)Nc2cccc(O[Si](C)(C)C)c2)cnnc1Br  C[N-]c1c(C(=O)Nc2cccc(O[Si](C)(C)C)c2)cnnc1Br  3.282
CNc1c(C(=O)[N]c2cccc(O[Si](C)(C)C)c2)cnnc1Br  CNc1c(C(=O)[N-]c2cccc(O[Si](C)(C)C)c2)cnnc1Br  3.615
COc1cccc([N]CCN)c1                            COc1cccc([N-]CCN)c1                            1.854
COc1cccc(NCC[NH])c1                           COc1cccc(NCC[NH-])c1                           1.403
CC(C[O])CCBr                                  CC(C[O-])CCBr                                  2.263